Computed conformers of c1cnc2nnc(/N=N/c3cnnnc3)nc2c1 (isolated molecules, atoms numbered as in the SMILES, hydrogens last, ±0.1 kcal/mol):

| conformer | shape | ΔE (kcal/mol) |
| --- | --- | --- |
| 1 | N6-C7-N8-N9 141°; N8-N9-C10-C11 15° | 0.00 |
| 2 | N6-C7-N8-N9 43°; N8-N9-C10-C11 -17° | 0.06 |